# Isomers (calculated, isolated molecules, 298.15 K)

## C3H7ClO2 (±1.2 kJ/mol)

isomer: enthalpy above the lowest of these (kJ/mol)
CO[C@@](C)(O)Cl: 19
C[C@@H](O)[C@H](O)Cl: 0

## C11H14O2 (±2 kJ/mol)

C#CC/C=C\O[C@@H](C=C)CC(C)=O: 201
COC/C(C)=C/Oc1ccccc1: 15
CC(C)(C)CC(=C=O)c1ccco1: 0

## C8H16FN3 (±0.9 kJ/mol)

NN[C@@]1(F)CC[C@@H]2[C@H](C[C@@H]2N)C1: 31
NN[C@@]1(F)CC[C@@H]2[C@H](C[C@H]2N)C1: 27
NN[C@@]1(F)CC[C@@H]2[C@@H](C[C@@H]2N)C1: 3
NN[C@@]1(F)CC[C@@H]2[C@@H](C[C@H]2N)C1: 0

## C16H24O3 (±1.2 kJ/mol)

O=C(CC1CCCC1)[C@@H]1CC[C@]2(C(=O)O)CC[C@H]2C1: 36
O=C(CC1CCCC1)[C@@H]1CC[C@@]2(C(=O)O)CC[C@@H]2C1: 35
O=C(CC1CCCC1)[C@@H]1CC[C@]2(C(=O)O)CC[C@@H]2C1: 6
O=C(CC1CCCC1)[C@@H]1CC[C@@]2(C(=O)O)CC[C@H]2C1: 0

## C4H8N2O3 (±0.8 kJ/mol)

CN(/C=C/O)C[N+](=O)[O-]: 16
CN(/C=C\O)C[N+](=O)[O-]: 0

## C11H11F4N (±1.1 kJ/mol)

CN(/C=C\c1ccc(C(F)(F)F)cc1)CF: 19
CN(/C=C/c1ccc(C(F)(F)F)cc1)CF: 0

## C14H12O2S (±1.1 kJ/mol)

COC(=O)/C=C\c1cccc(-c2cccs2)c1: 19
COC(=O)/C=C/c1cccc(-c2cccs2)c1: 0

## C15H21FN4O2Si (±1.4 kJ/mol)

C[Si](C)(C)/C(=C\N(Cc1cncnc1F)c1occc1N)CO: 5
C[Si](C)(C)/C(=C/N(Cc1cncnc1F)c1occc1N)CO: 0